## Calculated geometry and vibrations (isolated molecules, Å, at the energy minimum)

### O=C[C@@H]1C[C@@H](Cc2ccccc2)CCC1=O, C14H16O2

32
O=C[C@@H]1C[C@@H](Cc2ccccc2)CCC1=O C14H16O2
O 1.8345 -1.0157 3.0049
C 1.0565 -0.2876 3.5687
C -0.3893 -0.0933 3.1500
C -0.7696 -0.9287 1.9311
C -0.2474 -0.3488 0.6199
C -0.6763 -1.2305 -0.5561
C -0.0643 -0.8034 -1.8621
C 1.2963 -1.0124 -2.0969
C 1.8880 -0.5913 -3.2811
C 1.1248 0.0471 -4.2543
C -0.2306 0.2582 -4.0335
C -0.8183 -0.1650 -2.8446
C -0.7301 1.0879 0.4601
C -0.2363 1.9647 1.6101
C -0.6080 1.4067 2.9598
O -1.0076 2.0965 3.8707
H 1.3614 0.2934 4.4565
H -0.9832 -0.3621 4.0277
H -0.3872 -1.9414 2.0660
H -1.8600 -0.9934 1.8771
H 0.8464 -0.3433 0.6582
H -0.3886 -2.2622 -0.3397
H -1.7667 -1.2125 -0.6354
H 1.8944 -1.5116 -1.3445
H 2.9422 -0.7647 -3.4468
H 1.5832 0.3735 -5.1769
H -0.8319 0.7501 -4.7852
H -1.8753 0.0011 -2.6782
H -1.8249 1.0980 0.4337
H -0.3854 1.5023 -0.4872
H 0.8588 2.0020 1.5771
H -0.6054 2.9862 1.5512

Frequencies (harmonic, cm-1): 30, 37, 51, 62, 92, 109, 181, 205, 232, 264, 270, 348, 394, 411, 419, 432, 467, 504, 551, 597, 629, 681, 712, 719, 752, 765, 817, 826, 858, 862, 880, 925, 930, 953, 985, 988, 1002, 1006, 1019, 1050, 1058, 1079, 1106, 1114, 1152, 1160, 1165, 1174, 1199, 1226, 1236, 1255, 1271, 1282, 1319, 1328, 1331, 1345, 1358, 1365, 1375, 1396, 1411, 1415, 1468, 1480, 1487, 1494, 1505, 1533, 1632, 1654, 1754, 1785, 2944, 3010, 3018, 3022, 3025, 3039, 3051, 3071, 3087, 3091, 3117, 3167, 3169, 3186, 3195, 3207
Zero-point energy: 707.7 kJ/mol
Entropy at 298.15 K (vibrations below 60 cm^-1 counted as 60): 505.0 J/(mol K)
Rotational constants (GHz): 1.129, 0.270, 0.248

### O=C[C@@H]1C[C@H](O)CCC1=O, C7H10O3

20
O=C[C@@H]1C[C@H](O)CCC1=O C7H10O3
O -0.9340 -1.3543 -2.1847
C -1.5753 -0.7634 -1.3494
C -1.0796 0.4525 -0.5910
C 0.3255 0.8924 -0.9927
C 1.4290 0.1391 -0.2633
O 1.4391 -1.2455 -0.5759
C 1.2430 0.2600 1.2402
C -0.0878 -0.3523 1.6712
C -1.2732 0.1675 0.9020
O -2.3704 0.2969 1.3970
H -2.6001 -1.0764 -1.0940
H -1.8161 1.2290 -0.8174
H 0.4421 1.9538 -0.7691
H 0.4445 0.7758 -2.0713
H 2.3894 0.5815 -0.5449
H 1.0116 -1.3749 -1.4281
H 2.0588 -0.2525 1.7484
H 1.2918 1.3144 1.5210
H -0.0489 -1.4270 1.4706
H -0.2893 -0.2165 2.7314

Frequencies (harmonic, cm-1): 45, 91, 159, 196, 235, 253, 345, 383, 418, 445, 487, 518, 603, 671, 730, 750, 827, 855, 902, 959, 980, 1002, 1014, 1090, 1096, 1125, 1161, 1206, 1239, 1253, 1283, 1304, 1330, 1352, 1383, 1390, 1393, 1414, 1448, 1460, 1482, 1497, 1749, 1779, 2976, 3015, 3040, 3042, 3048, 3054, 3094, 3104, 3123, 3789
Zero-point energy: 434.2 kJ/mol
Entropy at 298.15 K (vibrations below 60 cm^-1 counted as 60): 395.2 J/(mol K)
Rotational constants (GHz): 1.598, 1.532, 0.985

### O=C[C@@H]1C[C@@H](S)CCC1=O, C7H10O2S

20
O=C[C@@H]1C[C@@H](S)CCC1=O C7H10O2S
O 2.6206 2.0474 0.0585
C 1.7450 1.7705 0.8418
C 0.7744 0.6354 0.6271
C 0.9395 -0.0326 -0.7380
C -0.0719 -1.1517 -0.9593
S 0.1813 -2.5658 0.1719
C -1.4977 -0.6381 -0.7686
C -1.7006 0.0298 0.5961
C -0.6605 1.0976 0.8247
O -0.9389 2.2412 1.1112
H 1.6182 2.3368 1.7760
H 0.9657 -0.1128 1.4078
H 1.9599 -0.3993 -0.8398
H 0.8014 0.7213 -1.5176
H 0.0300 -1.5349 -1.9732
H 1.4229 -2.8555 -0.2320
H -2.2140 -1.4493 -0.8958
H -1.6947 0.0938 -1.5553
H -2.6863 0.4821 0.6765
H -1.5942 -0.7161 1.3881

Frequencies (harmonic, cm-1): 59, 79, 126, 159, 196, 199, 275, 313, 346, 364, 441, 539, 560, 645, 668, 745, 753, 834, 859, 887, 923, 958, 988, 1047, 1072, 1092, 1127, 1156, 1164, 1214, 1252, 1283, 1293, 1334, 1343, 1361, 1382, 1392, 1421, 1475, 1487, 1501, 1767, 1777, 2706, 2986, 3004, 3038, 3040, 3045, 3085, 3098, 3103, 3126
Zero-point energy: 419.2 kJ/mol
Entropy at 298.15 K (vibrations below 60 cm^-1 counted as 60): 415.7 J/(mol K)
Rotational constants (GHz): 1.653, 0.894, 0.676

### O=C[C@@H]1C[C@H](S)CCC1=O, C7H10O2S

20
O=C[C@@H]1C[C@H](S)CCC1=O C7H10O2S
O -1.5796 -2.9117 -0.2925
C -1.1204 -2.3381 0.6638
C -0.7023 -0.8860 0.6342
C -0.8411 -0.2541 -0.7532
C -0.3627 1.1925 -0.7531
S -0.5981 1.9814 -2.3711
C 1.0794 1.2956 -0.2706
C 1.2421 0.6877 1.1271
C 0.7176 -0.7249 1.1586
O 1.3762 -1.6683 1.5361
H -0.9879 -2.8517 1.6276
H -1.3535 -0.3505 1.3387
H -0.2472 -0.8324 -1.4654
H -1.8746 -0.3193 -1.0864
H -1.0031 1.7834 -0.0910
H 0.1881 1.1386 -3.0526
H 1.3992 2.3361 -0.2666
H 1.7242 0.7643 -0.9757
H 0.6624 1.2767 1.8443
H 2.2812 0.6808 1.4480

Frequencies (harmonic, cm-1): 60, 81, 113, 167, 190, 211, 275, 300, 328, 372, 417, 446, 553, 634, 696, 738, 767, 839, 882, 911, 921, 954, 1000, 1040, 1072, 1107, 1134, 1152, 1174, 1233, 1262, 1277, 1300, 1321, 1334, 1360, 1379, 1384, 1420, 1476, 1489, 1503, 1769, 1779, 2694, 2981, 2997, 3026, 3031, 3040, 3051, 3108, 3119, 3124
Zero-point energy: 418.6 kJ/mol
Entropy at 298.15 K (vibrations below 60 cm^-1 counted as 60): 418.5 J/(mol K)
Rotational constants (GHz): 1.698, 0.793, 0.574

### O=C[C@@H]1C[C@H](c2ccccc2)CCC1=O, C13H14O2

29
O=C[C@@H]1C[C@H](c2ccccc2)CCC1=O C13H14O2
O 1.6214 -1.7809 3.3134
C 0.5901 -2.2916 2.9518
C -0.1217 -1.9065 1.6759
C 0.5459 -0.7443 0.9399
C -0.2241 -0.3684 -0.3276
C 0.4562 0.7432 -1.0875
C 0.8833 0.5432 -2.3987
C 1.5080 1.5617 -3.1120
C 1.7138 2.8006 -2.5185
C 1.2914 3.0133 -1.2099
C 0.6683 1.9933 -0.5016
C -1.6721 -0.0132 0.0193
C -2.3752 -1.1674 0.7395
C -1.5866 -1.5975 1.9498
O -2.0619 -1.6621 3.0620
H 0.1123 -3.0881 3.5417
H -0.1119 -2.7922 1.0254
H 0.5986 0.1137 1.6137
H 1.5746 -1.0100 0.6996
H -0.2445 -1.2473 -0.9823
H 0.7261 -0.4210 -2.8656
H 1.8339 1.3857 -4.1276
H 2.1991 3.5939 -3.0687
H 1.4485 3.9744 -0.7405
H 0.3487 2.1744 0.5166
H -1.6808 0.8723 0.6600
H -2.2197 0.2456 -0.8870
H -3.3809 -0.9010 1.0570
H -2.4409 -2.0240 0.0617

Frequencies (harmonic, cm-1): 30, 52, 67, 81, 112, 159, 193, 246, 279, 295, 314, 359, 410, 436, 478, 525, 562, 604, 628, 657, 705, 712, 751, 776, 809, 857, 863, 883, 912, 929, 949, 987, 1000, 1006, 1018, 1035, 1052, 1074, 1093, 1109, 1127, 1148, 1174, 1178, 1202, 1220, 1241, 1265, 1280, 1306, 1321, 1337, 1346, 1361, 1369, 1382, 1405, 1420, 1476, 1489, 1490, 1503, 1534, 1632, 1654, 1768, 1780, 2978, 2993, 3003, 3028, 3039, 3051, 3092, 3106, 3121, 3168, 3172, 3187, 3196, 3208
Zero-point energy: 632.6 kJ/mol
Entropy at 298.15 K (vibrations below 60 cm^-1 counted as 60): 479.7 J/(mol K)
Rotational constants (GHz): 1.240, 0.324, 0.290

### O=C[C@@H]1CCC(=O)[C@@H](Br)C1, C7H9BrO2

19
O=C[C@@H]1CCC(=O)[C@@H](Br)C1 C7H9BrO2
O -0.8738 2.3153 2.0235
C -0.3486 1.2307 2.0811
C -0.3043 0.2429 0.9459
C 1.1536 -0.0998 0.6206
C 1.2368 -1.1454 -0.4947
C 0.4589 -0.6937 -1.7073
O 0.9252 -0.6586 -2.8221
C -0.9586 -0.2122 -1.4454
Br -2.0456 -1.8026 -1.0780
C -1.0287 0.7651 -0.2841
H 0.1594 0.9021 3.0067
H -0.7943 -0.6693 1.3069
H 1.6701 0.8110 0.3060
H 1.6668 -0.4694 1.5092
H 2.2634 -1.3320 -0.8001
H 0.8021 -2.0837 -0.1437
H -1.3670 0.1972 -2.3630
H -2.0647 1.0076 -0.0553
H -0.5505 1.6948 -0.6063

Frequencies (harmonic, cm-1): 58, 84, 109, 148, 178, 226, 274, 352, 402, 414, 475, 512, 653, 680, 743, 761, 798, 882, 941, 944, 980, 1035, 1062, 1084, 1141, 1154, 1192, 1219, 1274, 1279, 1290, 1308, 1345, 1362, 1377, 1405, 1426, 1475, 1477, 1505, 1776, 1779, 2920, 3014, 3032, 3039, 3053, 3087, 3113, 3130, 3145
Zero-point energy: 395.4 kJ/mol
Entropy at 298.15 K (vibrations below 60 cm^-1 counted as 60): 417.5 J/(mol K)
Rotational constants (GHz): 1.288, 0.678, 0.524